## Computed conformers (isolated molecules, atoms numbered as in the SMILES, hydrogens last, ±0.4 kJ/mol)

### C[C@@H](CN(C)C)[C@@](C)(C1CCCCC1)[C@H]1CC[C@H](F)C1

conformer: shape | energy above the lowest (kJ/mol)
1: C1-C2-C3-N4 -70°; C2-C3-N4-C5 159°; C1-C2-C7-C8 160°; C2-C7-C9-C10 57°; C2-C7-C15-C16 56°; C7 on C9 equatorial | 0.0
2: C1-C2-C3-N4 -50°; C2-C3-N4-C5 -69°; C1-C2-C7-C8 -55°; C2-C7-C9-C10 28°; C2-C7-C15-C16 173°; C7 on C9 equatorial | 2.8
3: C1-C2-C3-N4 -172°; C2-C3-N4-C5 -165°; C1-C2-C7-C8 150°; C2-C7-C9-C10 -161°; C2-C7-C15-C16 58°; C7 on C9 equatorial | 4.2
4: C1-C2-C3-N4 -54°; C2-C3-N4-C5 171°; C1-C2-C7-C8 65°; C2-C7-C9-C10 88°; C2-C7-C15-C16 -179°; C7 on C9 equatorial | 8.9
5: C1-C2-C3-N4 -72°; C2-C3-N4-C5 159°; C1-C2-C7-C8 -81°; C2-C7-C9-C10 -81°; C2-C7-C15-C16 163°; C7 on C9 equatorial | 10.4

### C[C@@H](CN(C)C)[C@H]1CCC[C@@](N)(NC(F)(F)F)C1

1: C1-C2-C3-N4 174°; C2-C3-N4-C5 65°; C1-C2-C7-C8 -62°; C10-C11-N12-H38 178°; C10-C11-N13-C14 39°; C2 on C7 equatorial; N12 on C11 axial; N13 on C11 equatorial | 0.0
2: C1-C2-C3-N4 -146°; C2-C3-N4-C5 77°; C1-C2-C7-C8 57°; C10-C11-N12-H38 51°; C10-C11-N13-C14 -50°; C2 on C7 equatorial; N12 on C11 axial; N13 on C11 equatorial | 0.1
3: C1-C2-C3-N4 63°; C2-C3-N4-C5 117°; C1-C2-C7-C8 47°; C10-C11-N12-H38 53°; C10-C11-N13-C14 -48°; C2 on C7 equatorial; N12 on C11 axial; N13 on C11 equatorial | 1.7
4: C1-C2-C3-N4 175°; C2-C3-N4-C5 66°; C1-C2-C7-C8 -61°; C10-C11-N12-H38 60°; C10-C11-N13-C14 160°; C2 on C7 equatorial; N12 on C11 axial; N13 on C11 equatorial | 2.5
5: C1-C2-C3-N4 84°; C2-C3-N4-C5 164°; C1-C2-C7-C8 53°; C10-C11-N12-H38 44°; C10-C11-N13-C14 -49°; C2 on C7 equatorial; N12 on C11 axial; N13 on C11 equatorial | 2.6

### C[C@@H](CN(C)C)[C@H]1CCC[C@](N)(NC(F)(F)F)C1

1: C1-C2-C3-N4 -67°; C2-C3-N4-C5 163°; C1-C2-C7-C8 -64°; C10-C11-N12-H38 66°; C10-C11-N13-C14 52°; C2 on C7 equatorial; N12 on C11 equatorial; N13 on C11 axial | 0.0
2: C1-C2-C3-N4 -51°; C2-C3-N4-C5 172°; C1-C2-C7-C8 54°; C10-C11-N12-H38 -57°; C10-C11-N13-C14 49°; C2 on C7 equatorial; N12 on C11 equatorial; N13 on C11 axial | 3.7
3: C1-C2-C3-N4 174°; C2-C3-N4-C5 67°; C1-C2-C7-C8 -65°; C10-C11-N12-H38 174°; C10-C11-N13-C14 82°; C2 on C7 equatorial; N12 on C11 equatorial; N13 on C11 axial | 7.2
4: C1-C2-C3-N4 -52°; C2-C3-N4-C5 173°; C1-C2-C7-C8 53°; C10-C11-N12-H38 59°; C10-C11-N13-C14 -167°; C2 on C7 equatorial; N12 on C11 equatorial; N13 on C11 axial | 12.6
5: C1-C2-C3-N4 57°; C2-C3-N4-C5 132°; C1-C2-C7-C8 173°; C10-C11-N12-H38 -60°; C10-C11-N13-C14 47°; C2 on C7 equatorial; N12 on C11 equatorial; N13 on C11 axial | 15.3

### C[C@@H](CN(C)C)[C@@H]1CCCCN[C@H]1Cn1ccnc1

1: C1-C2-C3-N4 -143°; C2-C3-N4-C5 -162°; C1-C2-C7-C8 -61°; N12-C13-C14-N15 -61°; C13-C14-N15-C16 -67° | 0.0
2: C1-C2-C3-N4 -180°; C2-C3-N4-C5 -173°; C1-C2-C7-C8 80°; N12-C13-C14-N15 -63°; C13-C14-N15-C16 92° | 10.1
3: C1-C2-C3-N4 -171°; C2-C3-N4-C5 71°; C1-C2-C7-C8 -74°; N12-C13-C14-N15 65°; C13-C14-N15-C16 88° | 11.5
4: C1-C2-C3-N4 -57°; C2-C3-N4-C5 171°; C1-C2-C7-C8 58°; N12-C13-C14-N15 -63°; C13-C14-N15-C16 -71° | 15.5
5: C1-C2-C3-N4 -173°; C2-C3-N4-C5 -160°; C1-C2-C7-C8 147°; N12-C13-C14-N15 -58°; C13-C14-N15-C16 -75° | 18.1

### C[C@@H](CN(C)C)[C@H]1CCCCN[C@@H]1Cn1ccnc1

1: C1-C2-C3-N4 177°; C2-C3-N4-C5 -169°; C1-C2-C7-C8 -52°; N12-C13-C14-N15 71°; C13-C14-N15-C16 -72° | 0.0
2: C1-C2-C3-N4 -56°; C2-C3-N4-C5 -67°; C1-C2-C7-C8 44°; N12-C13-C14-N15 59°; C13-C14-N15-C16 -99° | 0.6
3: C1-C2-C3-N4 -51°; C2-C3-N4-C5 -66°; C1-C2-C7-C8 -47°; N12-C13-C14-N15 65°; C13-C14-N15-C16 -103° | 3.1
4: C1-C2-C3-N4 -56°; C2-C3-N4-C5 170°; C1-C2-C7-C8 44°; N12-C13-C14-N15 -65°; C13-C14-N15-C16 79° | 4.8
5: C1-C2-C3-N4 -58°; C2-C3-N4-C5 -67°; C1-C2-C7-C8 44°; N12-C13-C14-N15 -75°; C13-C14-N15-C16 61° | 7.3

### C[C@@H](CN(C)C)[C@@H]1SC[C@@H]([N+](=O)[O-])[C@@H]2CCC[C@@H](F)[C@@H]2S1

1: C1-C2-C3-N4 176°; C2-C3-N4-C5 69°; C1-C2-C7-S8 72°; C9-C10-N11-O12 53°; C10 on C14 equatorial; F19 on C18 axial; S21 on C20 axial | 0.0
2: C1-C2-C3-N4 -176°; C2-C3-N4-C5 78°; C1-C2-C7-S8 -67°; C9-C10-N11-O12 -127°; C10 on C14 equatorial; F19 on C18 axial; S21 on C20 axial | 9.5
3: C1-C2-C3-N4 -60°; C2-C3-N4-C5 167°; C1-C2-C7-S8 -63°; C9-C10-N11-O12 -128°; C10 on C14 equatorial; F19 on C18 axial; S21 on C20 axial | 9.8
4: C1-C2-C3-N4 179°; C2-C3-N4-C5 -166°; C1-C2-C7-S8 68°; C9-C10-N11-O12 120°; C10 on C14 equatorial; F19 on C18 axial; S21 on C20 axial | 10.9
5: C1-C2-C3-N4 -54°; C2-C3-N4-C5 -68°; C1-C2-C7-S8 -178°; C9-C10-N11-O12 51°; C10 on C14 equatorial; F19 on C18 axial; S21 on C20 axial | 13.9